Calculated reaction enthalpies from bond strengths (isolated molecules, 298.15 K, bond dissociation enthalpies in kcal/mol, ±0.5 kcal/mol)

NC(O)C(=O)OCF + ammonia (N) -> NC(=O)C(N)O + OCF; broken C-O in NC(O)C(=O)OCF 95.4, N-H in ammonia (N) 107.2; formed C-N in NC(=O)C(N)O 105.1, O-H in OCF 104.2; ΔH 202.6 - 209.3 = -6.7 kcal/mol